## Calculated conformers (isolated molecules, atoms numbered as in the SMILES, hydrogens last, from a machine-learned potential, ±0.4 kJ/mol)

### CC(=O)[C@@H]1C[C@@](O)(F)[C@@H]2NCC[C@H](Cl)C[C@@H]21

| conformer | shape | ΔE (kJ/mol) |
| --- | --- | --- |
| 1 | C1-C2-C4-C5 -83°; C5-C6-O7-H23 -146°; hydrogen bond O7-H···N10 1.97 Å; hydrogen bond N10-H···O3 2.09 Å | 0.0 |
| 2 | C1-C2-C4-C5 -176°; C5-C6-O7-H23 -147°; hydrogen bond O7-H···N10 2.00 Å | 6.1 |
| 3 | C1-C2-C4-C5 -35°; C5-C6-O7-H23 -144°; hydrogen bond O7-H···N10 2.04 Å | 19.0 |

### c1cc(C[C@@H]2CCNCCS2)c2cnc3cncnc3c2c1

| conformer | shape | ΔE (kJ/mol) |
| --- | --- | --- |
| 1 | C2-C3-C4-C5 -104°; C3-C4-C5-C6 -164° | 0.0 |
| 2 | C2-C3-C4-C5 103°; C3-C4-C5-C6 -60° | 0.3 |
| 3 | C2-C3-C4-C5 104°; C3-C4-C5-C6 -72° | 3.3 |
| 4 | C2-C3-C4-C5 103°; C3-C4-C5-C6 -65° | 3.4 |
| 5 | C2-C3-C4-C5 103°; C3-C4-C5-C6 -66° | 5.6 |

### O=C(O)[C@@H]1Sc2ncncc2[C@@H]1O[C@@]1(Cl)CC[C@H]2CS[C@@]2(Br)[C@@H]1O

| conformer | shape | ΔE (kJ/mol) |
| --- | --- | --- |
| 1 | O1-C2-O3-H25 -1°; O1-C2-C4-S5 86°; C11-C12-O13-C14 158°; C12-O13-C14-Cl15 73°; C21-C23-O24-H38 -66° | 0.0 |
| 2 | O1-C2-O3-H25 -3°; O1-C2-C4-S5 -115°; C11-C12-O13-C14 146°; C12-O13-C14-Cl15 -60°; C21-C23-O24-H38 55° | 4.9 |
| 3 | O1-C2-O3-H25 -3°; O1-C2-C4-S5 -114°; C11-C12-O13-C14 146°; C12-O13-C14-Cl15 -61°; C21-C23-O24-H38 -176° | 6.2 |
| 4 | O1-C2-O3-H25 0°; O1-C2-C4-S5 -123°; C11-C12-O13-C14 128°; C12-O13-C14-Cl15 47°; C21-C23-O24-H38 -49° | 7.3 |

### O=C(O)[C@@H]1Sc2ncncc2[C@@H]1O[C@@]1(Cl)CC[C@H]2CS[C@]2(Br)[C@@H]1O

| conformer | shape | ΔE (kJ/mol) |
| --- | --- | --- |
| 1 | O1-C2-O3-H25 3°; O1-C2-C4-S5 9°; C11-C12-O13-C14 101°; C12-O13-C14-Cl15 64°; C21-C23-O24-H38 -62° | 0.0 |
| 2 | O1-C2-O3-H25 -1°; O1-C2-C4-S5 73°; C11-C12-O13-C14 133°; C12-O13-C14-Cl15 65°; C21-C23-O24-H38 -61° | 0.4 |
| 3 | O1-C2-O3-H25 -1°; O1-C2-C4-S5 67°; C11-C12-O13-C14 135°; C12-O13-C14-Cl15 65°; C21-C23-O24-H38 -61° | 0.4 |
| 4 | O1-C2-O3-H25 2°; O1-C2-C4-S5 43°; C11-C12-O13-C14 138°; C12-O13-C14-Cl15 -63°; C21-C23-O24-H38 -64° | 3.0 |